Computed interaction energies of C#CNC(=O)O and dimethyl ether, COC, H···O (gas phase, molecules kept rigid in the shapes that they have in contact, zero with the same shapes far apart, ±0.4 kJ/mol)

| distance (Å) | energy (kJ/mol) |
| --- | --- |
| 1.44 | -8.2 |
| 1.64 | -28.9 |
| 1.84 | -33.3 |
| 2.04 | -31.0 |
| 2.24 | -26.5 |
| 2.54 | -19.7 |
| 2.84 | -14.2 |
| 3.34 | -8.3 |
| 3.84 | -5.1 |
| 4.84 | -2.2 |
| 5.84 | -1.1 |
| 7.84 | -0.4 |